Enthalpies of isomers (calculated, isolated molecules, 298.15 K)

C10H16 (±0.8 kJ/mol)

isomer,relative enthalpy (kJ/mol)
C=C/C=C\C=C/C(C)(C)C,24.3
C=C/C=C/C=C\C(C)(C)C,16.7
C=C/C=C\C=C\C(C)(C)C,6.0
C=C/C=C/C=C/C(C)(C)C,0.0

C14H22N6OS (±1.3 kJ/mol)

isomer,relative enthalpy (kJ/mol)
CN/C(=N/O)c1cnc(N)c(/N=N\C2CCCCC2)c1SC,57.1
CN/C(=N/O)c1cnc(N)c(/N=N/C2CCCCC2)c1SC,14.8
CN/C(=N\O)c1cnc(N)c(/N=N/C2CCCCC2)c1SC,0.0

C14H16F3P (±3 kJ/mol)

isomer,relative enthalpy (kJ/mol)
CP(C)/C(=C/c1ccc(C(F)(F)F)cc1)C1CC1,16.8
CP(C)/C=C\[C@H]1C[C@@H]1c1ccc(C(F)(F)F)cc1,11.9
CP(C)[C@H]1C[C@@H]1/C=C/c1ccc(C(F)(F)F)cc1,0.0